Heats of reaction, computed (isolated molecules, 298.15 K, ±2 kJ/mol)

reaction: reaction enthalpy (kJ/mol)
C=C(C=CN)C(F)(F)F + [H][H] → CC(C=CN)C(F)(F)F: -121.8